Conformers (calculated, gas phase, atoms numbered as in the SMILES, hydrogens last, machine-learned potential, ±0.1 kcal/mol)

CSCC(=O)/C=C(/O)C(C)=O:

conformer	shape	ΔE (kcal/mol)
1	C1-S2-C3-C4 -65°; S2-C3-C4-O5 99°; C3-C4-C6-C7 -160°; C6-C7-O8-H18 -179°; C6-C7-C9-C10 4°; hydrogen bond O8-H···O11 1.86 Å	0.00
2	C1-S2-C3-C4 -74°; S2-C3-C4-O5 91°; C3-C4-C6-C7 145°; C6-C7-O8-H18 179°; C6-C7-C9-C10 -6°; hydrogen bond O8-H···O11 1.89 Å	0.11
3	C1-S2-C3-C4 69°; S2-C3-C4-O5 -102°; C3-C4-C6-C7 -162°; C6-C7-O8-H18 -180°; C6-C7-C9-C10 6°; hydrogen bond O8-H···O11 1.86 Å	0.24

CSCC(=O)/C=C(\O)C(C)=O:

conformer	shape	ΔE (kcal/mol)
1	C1-S2-C3-C4 -67°; S2-C3-C4-O5 99°; C3-C4-C6-C7 179°; C6-C7-O8-H18 0°; C6-C7-C9-C10 178°; hydrogen bond O8-H···O5 1.68 Å	0.00
2	C1-S2-C3-C4 -70°; S2-C3-C4-O5 8°; C3-C4-C6-C7 -180°; C6-C7-O8-H18 0°; C6-C7-C9-C10 -179°; hydrogen bond O8-H···O5 1.68 Å	2.04
3	C1-S2-C3-C4 -175°; S2-C3-C4-O5 -115°; C3-C4-C6-C7 180°; C6-C7-O8-H18 0°; C6-C7-C9-C10 -176°; hydrogen bond O8-H···O5 1.67 Å	2.65
4	C1-S2-C3-C4 65°; S2-C3-C4-O5 -105°; C3-C4-C6-C7 -179°; C6-C7-O8-H18 0°; C6-C7-C9-C10 -3°; hydrogen bond O8-H···O5 1.70 Å	2.84

C=CC/C=N/CCN:

conformer	shape	ΔE (kcal/mol)
1	C1-C2-C3-C4 114°; C2-C3-C4-N5 111°; C4-N5-C6-C7 -123°; N5-C6-C7-N8 64°; C6-C7-N8-H19 -67°	0.00
2	C1-C2-C3-C4 -115°; C2-C3-C4-N5 -117°; C4-N5-C6-C7 -121°; N5-C6-C7-N8 64°; C6-C7-N8-H19 -67°	0.04
3	C1-C2-C3-C4 -114°; C2-C3-C4-N5 -114°; C4-N5-C6-C7 -124°; N5-C6-C7-N8 -61°; C6-C7-N8-H19 50°	0.51
4	C1-C2-C3-C4 -114°; C2-C3-C4-N5 -116°; C4-N5-C6-C7 126°; N5-C6-C7-N8 61°; C6-C7-N8-H19 66°	0.54

O=C(Oc1ccccc1)c1cnsc1:

conformer	shape	ΔE (kcal/mol)
1	O1-C2-O3-C4 0°; C2-O3-C4-C5 -64°; O1-C2-C10-C11 -1°	0.00
2	O1-C2-O3-C4 0°; C2-O3-C4-C5 -122°; O1-C2-C10-C11 -179°	0.03

CC(=O)NCNC(=O)NCC(N)=O:

conformer	shape	ΔE (kcal/mol)
1	C1-C2-N4-C5 175°; C2-N4-C5-N6 -67°; N4-C5-N6-C7 -68°; C5-N6-C7-O8 -11°; N6-C7-N9-C10 176°; hydrogen bond N12-H···O8 2.03 Å	0.00
2	C1-C2-N4-C5 173°; C2-N4-C5-N6 -65°; N4-C5-N6-C7 -67°; C5-N6-C7-O8 -11°; N6-C7-N9-C10 177°; hydrogen bond N12-H···O8 2.03 Å	0.00
3	C1-C2-N4-C5 178°; C2-N4-C5-N6 -91°; N4-C5-N6-C7 100°; C5-N6-C7-O8 163°; N6-C7-N9-C10 179°; hydrogen bond N9-H···O3 1.87 Å; hydrogen bond N12-H···O8 1.98 Å	0.74
4	C1-C2-N4-C5 -175°; C2-N4-C5-N6 65°; N4-C5-N6-C7 68°; C5-N6-C7-O8 15°; N6-C7-N9-C10 -175°; hydrogen bond N12-H···O8 2.02 Å	0.76

C=CC[C@](N)(O)CC(=O)O:

conformer	shape	ΔE (kcal/mol)
1	C1-C2-C3-C4 -116°; C2-C3-C4-N5 61°; C3-C4-N5-H16 -169°; C3-C4-O6-H18 -70°; C3-C4-C7-C8 66°; hydrogen bond O6-H···O9 1.99 Å	0.00
2	C1-C2-C3-C4 -116°; C2-C3-C4-N5 59°; C3-C4-N5-H16 -46°; C3-C4-O6-H18 -68°; C3-C4-C7-C8 -58°; hydrogen bond O10-H···N5 1.80 Å	1.33
3	C1-C2-C3-C4 -115°; C2-C3-C4-N5 61°; C3-C4-N5-H16 57°; C3-C4-O6-H18 -169°; C3-C4-C7-C8 179°; hydrogen bond O6-H···O9 2.00 Å	1.42
4	C1-C2-C3-C4 105°; C2-C3-C4-N5 60°; C3-C4-N5-H16 67°; C3-C4-O6-H18 54°; C3-C4-C7-C8 -65°; hydrogen bond N5-H···O9 2.28 Å	1.72
5	C1-C2-C3-C4 109°; C2-C3-C4-N5 -66°; C3-C4-N5-H16 42°; C3-C4-O6-H18 87°; C3-C4-C7-C8 174°; hydrogen bond N5-H···O9 2.15 Å	1.86